Electron affinities of radicals (calculated, gas phase, 298.15 K, from a machine-learned potential, ±1.8 kJ/mol):

radical	anion	electron affinity (kJ/mol)
[CH2]C(=O)CC#N	[CH2-]C(=O)CC#N	235.4
CC(=O)[CH]C#N	CC(=O)[CH-]C#N	274.8